## Reaction enthalpies from bond strengths (calculated, isolated molecules, 298.15 K, bond dissociation enthalpies in kcal/mol, machine-learned potential, ±0.5 kcal/mol)

CSCC(N)CC(N)=O + C → CSCC(N)CC(C)=O + N
Broken: C-N in CSCC(N)CC(N)=O 100.1, C-H in C 104.7
Formed: C-C in CSCC(N)CC(C)=O 85.2, N-H in N 107.2
ΔH = 204.8 - 192.4 = 12.4 kcal/mol

COc1nnon1 + [H][H] → CO + c1nnon1
Broken: O-C in COc1nnon1 113.7, H-H in [H][H] 104.1
Formed: O-H in CO 104.7, C-H in c1nnon1 123.1
ΔH = 217.8 - 227.8 = -10.0 kcal/mol